## Calculated torsional energies (isolated molecules, the rest relaxed at each angle, atoms numbered as in the SMILES, hydrogens last, machine-learned potential, ±0.4 kJ/mol)

### C#CCc1ccc(-c2ccncc2)cc1

C2-C3-C4-C5 angle (degrees): energy (kJ/mol)
-120: 2
-60: 2
0: 0
60: 2
120: 2
180: 0

### C=CC/C=C(/C)Br

C1-C2-C3-C4 angle (degrees): energy (kJ/mol)
-120: 0
-60: 8
0: 1
60: 8
120: 0
180: 10

### COCC1=CC(=O)C=CC1=O

C1-O2-C3-C4 angle (degrees): energy (kJ/mol)
-120: 9
-60: 11
0: 31
60: 11
120: 9
180: 0